Calculated positions (Å), relaxed molecules. Atoms in the order of the SMILES, hydrogens last

CC#C/C=C(\c1ccc(OC)cc1)C1CC1

C1: at (-0.86, -1.89, 4.06)
C2: at (-0.43, -2.04, 2.67)
C3: at (-0.07, -2.13, 1.52)
C4: at (0.34, -2.33, 0.17)
C5: at (0.43, -1.38, -0.79)
C6: at (0.20, 0.06, -0.54)
C7: at (-0.41, 0.86, -1.51)
C8: at (-0.61, 2.21, -1.31)
C9: at (-0.17, 2.81, -0.13)
O10: at (-0.40, 4.15, -0.02)
C11: at (0.04, 4.78, 1.16)
C12: at (0.46, 2.04, 0.85)
C13: at (0.64, 0.68, 0.63)
C14: at (0.74, -1.75, -2.19)
C15: at (0.68, -3.15, -2.71)
C16: at (-0.37, -2.17, -3.12)
H17: at (-1.86, -2.31, 4.19)
H18: at (-0.18, -2.40, 4.74)
H19: at (-0.90, -0.84, 4.34)
H20: at (0.58, -3.35, -0.09)
H21: at (-0.75, 0.41, -2.43)
H22: at (-1.10, 2.83, -2.05)
H23: at (-0.23, 5.83, 1.06)
H24: at (1.12, 4.70, 1.27)
H25: at (-0.45, 4.36, 2.04)
H26: at (0.82, 2.48, 1.76)
H27: at (1.14, 0.09, 1.39)
H28: at (1.49, -1.11, -2.65)
H29: at (1.42, -3.43, -3.44)
H30: at (0.39, -3.94, -2.04)
H31: at (-0.37, -1.79, -4.14)
H32: at (-1.35, -2.28, -2.68)

Bonds of each atom but hydrogen, with their lengths:
C1: C2 1.46, H17 1.09, H18 1.09, H19 1.09
C2: C1 1.46, C3 1.21
C3: C2 1.21, C4 1.42
C4: C3 1.42, C5 1.35, H20 1.08
C5: C4 1.35, C6 1.48, C14 1.48
C6: C5 1.48, C7 1.40, C13 1.40
C7: C6 1.40, C8 1.38, H21 1.08
C8: C7 1.38, C9 1.39, H22 1.08
C9: C8 1.39, O10 1.36, C12 1.40
O10: C9 1.36, C11 1.41
C11: O10 1.41, H23 1.09, H24 1.09, H25 1.09
C12: C9 1.40, C13 1.39, H26 1.07
C13: C6 1.40, C12 1.39, H27 1.08
C14: C5 1.48, C15 1.49, C16 1.51, H28 1.09
C15: C14 1.49, C16 1.49, H29 1.08, H30 1.08
C16: C14 1.51, C15 1.49, H31 1.09, H32 1.08

Angles: C1–C2–C3 178°, C2–C3–C4 176°, C3–C4–C5 126°, C4–C5–C6 124°, C4–C5–C14 121°, C6–C5–C14 116°, C5–C6–C7 121°, C5–C6–C13 122°, C7–C6–C13 118°, C6–C7–C8 122°, C7–C8–C9 120°, C8–C9–O10 116°, C8–C9–C12 120°, O10–C9–C12 124°, C9–O10–C11 117°, C9–C12–C13 119°, C6–C13–C12 122°, C5–C14–C15 124°, C5–C14–C16 120°, C15–C14–C16 60°, C14–C15–C16 61°, C14–C16–C15 60°

O=C(CCc1ccccc1)OCCO

O1: at (2.12, -0.93, 1.32)
C2: at (1.95, -0.57, 0.18)
C3: at (1.69, -1.50, -0.98)
C4: at (0.37, -2.24, -0.75)
C5: at (-0.78, -1.29, -0.59)
C6: at (-1.32, -1.03, 0.67)
C7: at (-2.35, -0.11, 0.83)
C8: at (-2.86, 0.57, -0.28)
C9: at (-2.32, 0.32, -1.54)
C10: at (-1.30, -0.60, -1.69)
O11: at (1.94, 0.71, -0.21)
C12: at (2.11, 1.69, 0.84)
C13: at (0.80, 1.97, 1.53)
O14: at (-0.16, 2.54, 0.66)
H15: at (2.52, -2.21, -1.02)
H16: at (1.66, -0.93, -1.90)
H17: at (0.20, -2.91, -1.60)
H18: at (0.46, -2.86, 0.14)
H19: at (-0.92, -1.55, 1.53)
H20: at (-2.75, 0.08, 1.81)
H21: at (-3.65, 1.29, -0.15)
H22: at (-2.71, 0.84, -2.40)
H23: at (-0.89, -0.79, -2.68)
H24: at (2.47, 2.58, 0.32)
H25: at (2.85, 1.33, 1.55)
H26: at (0.42, 1.06, 2.00)
H27: at (0.98, 2.71, 2.31)
H28: at (-0.53, 1.83, 0.13)

Bonds of each atom but hydrogen, with their lengths:
O1: C2 1.21
C2: O1 1.21, C3 1.51, O11 1.34
C3: C2 1.51, C4 1.53, H15 1.09, H16 1.08
C4: C3 1.53, C5 1.50, H17 1.10, H18 1.09
C5: C4 1.50, C6 1.40, C10 1.40
C6: C5 1.40, C7 1.39, H19 1.08
C7: C6 1.39, C8 1.40, H20 1.08
C8: C7 1.40, C9 1.39, H21 1.08
C9: C8 1.39, C10 1.38, H22 1.08
C10: C5 1.40, C9 1.38, H23 1.09
O11: C2 1.34, C12 1.45
C12: O11 1.45, C13 1.51, H24 1.09, H25 1.09
C13: C12 1.51, O14 1.42, H26 1.09, H27 1.09
O14: C13 1.42, H28 0.96

Angles: O1–C2–C3 124°, O1–C2–O11 124°, C3–C2–O11 111°, C2–C3–C4 109°, C3–C4–C5 112°, C4–C5–C6 121°, C4–C5–C10 121°, C6–C5–C10 118°, C5–C6–C7 121°, C6–C7–C8 120°, C7–C8–C9 119°, C8–C9–C10 120°, C5–C10–C9 121°, C2–O11–C12 116°, O11–C12–C13 111°, C12–C13–O14 113°